Reaction enthalpies from bond strengths, calculated (isolated molecules, 298.15 K, bond dissociation enthalpies in kJ/mol, ±2 kJ/mol)

NC(=O)c1ccc(O)cc1 + chloromethane, CCl → methane, C + NC(=O)c1ccc(O)c(Cl)c1
Broken: H-C in NC(=O)c1ccc(O)cc1 474.5, C-Cl in chloromethane, CCl 349.7
Formed: H-C in methane, C 438.0, C-Cl in NC(=O)c1ccc(O)c(Cl)c1 412.2
ΔH = 824.2 - 850.2 = -26.0 kJ/mol